# Bonds broken and formed, computed (gas phase, 298.15 K, bond dissociation enthalpies in kJ/mol, ±2 kJ/mol)

C=CC(N=C=O)C(C)C + hydrogen peroxide, OO -> C=CC(N=C=O)C(C)(C)O + water, O; broken C-H in C=CC(N=C=O)C(C)C 409, O-O in hydrogen peroxide, OO 210; formed C-O in C=CC(N=C=O)C(C)(C)O 410, H-O in water, O 496; ΔH 619 - 906 = -287 kJ/mol